# Calculated conformers (gas phase, atoms numbered as in the SMILES, hydrogens last, from a machine-learned potential, ±0.004 eV)

## CNCc1cccnc1Cl

conformer	shape	relative energy (eV)
1	C1-N2-C3-C4 59°; N2-C3-C4-C5 -105°	0.000
2	C1-N2-C3-C4 -81°; N2-C3-C4-C5 -14°	0.000
3	C1-N2-C3-C4 176°; N2-C3-C4-C5 -9°	0.012
4	C1-N2-C3-C4 -180°; N2-C3-C4-C5 -100°	0.069
5	C1-N2-C3-C4 75°; N2-C3-C4-C5 -102°	0.072

## CNCc1ccno1

conformer	shape	relative energy (eV)
1	C1-N2-C3-C4 57°; N2-C3-C4-C5 -117°	0.000
2	C1-N2-C3-C4 -78°; N2-C3-C4-C5 -22°	0.017
3	C1-N2-C3-C4 177°; N2-C3-C4-C5 -19°	0.019
4	C1-N2-C3-C4 -60°; N2-C3-C4-C5 -85°	0.036
5	C1-N2-C3-C4 74°; N2-C3-C4-C5 -112°	0.070

## CNCc1cnc([C@H](Oc2ccnnn2)C(=O)OC)nn1

conformer	shape	relative energy (eV)
1	C1-N2-C3-C4 175°; N2-C3-C4-C5 -55°; N6-C7-C8-O9 77°; C7-C8-O9-C10 168°; C8-O9-C10-C11 173°	0.000
2	C1-N2-C3-C4 -177°; N2-C3-C4-C5 65°; N6-C7-C8-O9 84°; C7-C8-O9-C10 169°; C8-O9-C10-C11 175°	0.000
3	C1-N2-C3-C4 -77°; N2-C3-C4-C5 -32°; N6-C7-C8-O9 85°; C7-C8-O9-C10 168°; C8-O9-C10-C11 180°	0.018
4	C1-N2-C3-C4 176°; N2-C3-C4-C5 -52°; N6-C7-C8-O9 82°; C7-C8-O9-C10 167°; C8-O9-C10-C11 180°	0.030
5	C1-N2-C3-C4 177°; N2-C3-C4-C5 -56°; N6-C7-C8-O9 -85°; C7-C8-O9-C10 169°; C8-O9-C10-C11 179°	0.033

## CNCc1cnc(Oc2cccnn2)cc1SCF

conformer	shape	relative energy (eV)
1	C1-N2-C3-C4 59°; N2-C3-C4-C5 -102°; N6-C7-O8-C9 127°; C7-O8-C9-C10 173°; C15-C16-S17-C18 22°	0.000
2	C1-N2-C3-C4 174°; N2-C3-C4-C5 91°; N6-C7-O8-C9 -131°; C7-O8-C9-C10 -177°; C15-C16-S17-C18 -70°	0.055
3	C1-N2-C3-C4 -176°; N2-C3-C4-C5 -101°; N6-C7-O8-C9 -114°; C7-O8-C9-C10 180°; C15-C16-S17-C18 -82°	0.098
4	C1-N2-C3-C4 77°; N2-C3-C4-C5 25°; N6-C7-O8-C9 -112°; C7-O8-C9-C10 179°; C15-C16-S17-C18 -83°	0.106
5	C1-N2-C3-C4 176°; N2-C3-C4-C5 96°; N6-C7-O8-C9 -10°; C7-O8-C9-C10 -57°; C15-C16-S17-C18 86°	0.118

## CNCc1ncns1

conformer	shape	relative energy (eV)
1	C1-N2-C3-C4 83°; N2-C3-C4-N5 -160°	0.000
2	C1-N2-C3-C4 -62°; N2-C3-C4-N5 -47°	0.039
3	C1-N2-C3-C4 171°; N2-C3-C4-N5 -53°	0.068
4	C1-N2-C3-C4 -179°; N2-C3-C4-N5 -99°	0.147
5	C1-N2-C3-C4 -73°; N2-C3-C4-N5 -71°	0.155

## CNCc1nn(C(=O)O)cc1O

conformer	shape	relative energy (eV)
1	C1-N2-C3-C4 -172°; N2-C3-C4-N5 -144°; N5-N6-C7-O8 180°; N6-C7-O9-H19 0°; C10-C11-O12-H21 166°; hydrogen bond O9-H···N5 1.97 Å; hydrogen bond O12-H···N2 1.99 Å	0.000
2	C1-N2-C3-C4 76°; N2-C3-C4-N5 -147°; N5-N6-C7-O8 179°; N6-C7-O9-H19 -180°; C10-C11-O12-H21 168°; hydrogen bond O12-H···N2 1.95 Å	0.125
3	C1-N2-C3-C4 -173°; N2-C3-C4-N5 -144°; N5-N6-C7-O8 179°; N6-C7-O9-H19 180°; C10-C11-O12-H21 166°; hydrogen bond O12-H···N2 1.98 Å	0.145
4	C1-N2-C3-C4 76°; N2-C3-C4-N5 -147°; N5-N6-C7-O8 -1°; N6-C7-O9-H19 180°; C10-C11-O12-H21 168°; hydrogen bond O12-H···N2 1.95 Å	0.173
5	C1-N2-C3-C4 -173°; N2-C3-C4-N5 -144°; N5-N6-C7-O8 0°; N6-C7-O9-H19 180°; C10-C11-O12-H21 166°; hydrogen bond O12-H···N2 1.98 Å	0.193